Enthalpies of homolysis (computed, isolated molecules, 298.15 K, some bonds left out, ±0.5 kcal/mol)

COC1CC1C

| bond | radicals formed | enthalpy of homolysis (kcal/mol) |
| --- | --- | --- |
| C-O | methyl radical, [CH3] + CC1CC1[O] | 70.2 |
| C-O | methoxy radical, C[O] + CC1[CH]C1 | 94.1 |
| C-C | COC1[CH]C1 + methyl radical, [CH3] | 98.7 |
| C-H | [CH2]OC1CC1C + hydrogen atom, [H] | 96.5 |
| C-H | CO[C]1CC1C + hydrogen atom, [H] | 102.7 |
| C-H | COC1[CH]C1C + hydrogen atom, [H] | 109.1 |
| C-H | COC1C[C]1C + hydrogen atom, [H] | 105.7 |
| C-H | [CH2]C1CC1OC + hydrogen atom, [H] | 98.0 |

O=C(CBr)CCc1ccccc1

| bond | radicals formed | enthalpy of homolysis (kcal/mol) |
| --- | --- | --- |
| C-C | O=[C]CCc1ccccc1 + [CH2]Br | 81.7 |
| C-Br | [CH2]C(=O)CCc1ccccc1 + bromine atom, [Br] | 63.2 |
| C-C | O=[C]CBr + [CH2]Cc1ccccc1 | 84.7 |
| C-C | [CH2]C(=O)CBr + benzyl radical, [CH2]c1ccccc1 | 72.5 |
| C-C | [CH2]CC(=O)CBr + phenyl radical, [c]1ccccc1 | 103.6 |
| C-H | O=C([CH]Br)CCc1ccccc1 + hydrogen atom, [H] | 91.6 |
| C-H | O=C([CH]Cc1ccccc1)CBr + hydrogen atom, [H] | 91.7 |
| C-H | O=C(CBr)C[CH]c1ccccc1 + hydrogen atom, [H] | 88.1 |
| C-H | O=C(CBr)CCc1[c]cccc1 + hydrogen atom, [H] | 112.6 |
| C-H | O=C(CBr)CCc1c[c]ccc1 + hydrogen atom, [H] | 112.7 |
| C-H | O=C(CBr)CCc1cc[c]cc1 + hydrogen atom, [H] | 113.1 |

N#Cc1cccc(OP(=O)(O)O)c1

| bond | radicals formed | enthalpy of homolysis (kcal/mol) |
| --- | --- | --- |
| C-C | [C]#N + O=P(O)(O)Oc1c[c]ccc1 | 133.0 |
| C-O | N#Cc1c[c]ccc1 + [O]P(=O)(O)O | 106.3 |
| O-P | N#Cc1cccc([O])c1 + O=[P](O)O | 93.1 |
| O-P | N#Cc1cccc(O[P](=O)O)c1 + hydroxyl radical, [OH] | 123.5 |
| C-H | N#Cc1[c]ccc(OP(=O)(O)O)c1 + hydrogen atom, [H] | 115.3 |
| C-H | N#Cc1c[c]cc(OP(=O)(O)O)c1 + hydrogen atom, [H] | 113.6 |
| C-H | N#Cc1cc[c]c(OP(=O)(O)O)c1 + hydrogen atom, [H] | 115.4 |
| O-H | N#Cc1cccc(OP([O])(=O)O)c1 + hydrogen atom, [H] | 115.8 |
| C-H | N#Cc1[c]c(OP(=O)(O)O)ccc1 + hydrogen atom, [H] | 116.8 |

CCC(C)(C)C(C)(C)C

| bond | radicals formed | enthalpy of homolysis (kcal/mol) |
| --- | --- | --- |
| C-C | methyl radical, [CH3] + [CH2]C(C)(C)C(C)(C)C | 87.3 |
| C-C | ethyl radical, [CH2]C + C[C](C)C(C)(C)C | 81.8 |
| C-C | CC[C](C)C(C)(C)C + methyl radical, [CH3] | 83.5 |
| C-C | CC[C](C)C + tert-butyl radical, C[C](C)C | 77.4 |
| C-C | CCC(C)(C)[C](C)C + methyl radical, [CH3] | 83.0 |
| C-H | [CH2]CC(C)(C)C(C)(C)C + hydrogen atom, [H] | 100.6 |
| C-H | C[CH]C(C)(C)C(C)(C)C + hydrogen atom, [H] | 98.3 |
| C-H | [CH2]C(C)(CC)C(C)(C)C + hydrogen atom, [H] | 100.8 |
| C-H | [CH2]C(C)(C)C(C)(C)CC + hydrogen atom, [H] | 101.4 |

Oc1cncc(-c2ccccc2)c1

| bond | radicals formed | enthalpy of homolysis (kcal/mol) |
| --- | --- | --- |
| C-O | hydroxyl radical, [OH] + [c]1cncc(-c2ccccc2)c1 | 111.1 |
| C-C | Oc1c[c]cnc1 + phenyl radical, [c]1ccccc1 | 118.1 |
| O-H | [O]c1cncc(-c2ccccc2)c1 + hydrogen atom, [H] | 88.3 |
| C-H | Oc1[c]ncc(-c2ccccc2)c1 + hydrogen atom, [H] | 106.4 |
| C-H | Oc1cn[c]c(-c2ccccc2)c1 + hydrogen atom, [H] | 107.7 |
| C-H | Oc1cncc(-c2[c]cccc2)c1 + hydrogen atom, [H] | 112.7 |
| C-H | Oc1cncc(-c2c[c]ccc2)c1 + hydrogen atom, [H] | 112.7 |
| C-H | Oc1cncc(-c2cc[c]cc2)c1 + hydrogen atom, [H] | 113.0 |
| C-H | Oc1[c]c(-c2ccccc2)cnc1 + hydrogen atom, [H] | 113.2 |

Nc1csc(NS(=O)(=O)c2cccc([N+](=O)[O-])c2)c1

| bond | radicals formed | enthalpy of homolysis (kcal/mol) |
| --- | --- | --- |
| C-N | amino radical, [NH2] + O=[N+]([O-])c1cccc(S(=O)(=O)Nc2c[c]cs2)c1 | 105.7 |
| C-N | Nc1c[c]sc1 + [NH]S(=O)(=O)c1cccc([N+](=O)[O-])c1 | 108.6 |
| N-S | [NH]c1cc(N)cs1 + O=[N+]([O-])c1cccc([S](=O)=O)c1 | 54.2 |
| C-S | Nc1csc(N[S](=O)=O)c1 + O=[N+]([O-])c1c[c]ccc1 | 84.9 |
| N-H | [NH]c1csc(NS(=O)(=O)c2cccc([N+](=O)[O-])c2)c1 + hydrogen atom, [H] | 89.8 |
| C-H | Nc1[c]sc(NS(=O)(=O)c2cccc([N+](=O)[O-])c2)c1 + hydrogen atom, [H] | 115.1 |
| N-H | Nc1csc([N]S(=O)(=O)c2cccc([N+](=O)[O-])c2)c1 + hydrogen atom, [H] | 81.3 |
| C-H | Nc1csc(NS(=O)(=O)c2[c]ccc([N+](=O)[O-])c2)c1 + hydrogen atom, [H] | 115.4 |
| C-H | Nc1csc(NS(=O)(=O)c2c[c]cc([N+](=O)[O-])c2)c1 + hydrogen atom, [H] | 114.0 |
| C-H | Nc1csc(NS(=O)(=O)c2cc[c]c([N+](=O)[O-])c2)c1 + hydrogen atom, [H] | 116.0 |
| C-H | Nc1csc(NS(=O)(=O)c2[c]c([N+](=O)[O-])ccc2)c1 + hydrogen atom, [H] | 115.7 |
| C-H | Nc1[c]c(NS(=O)(=O)c2cccc([N+](=O)[O-])c2)sc1 + hydrogen atom, [H] | 117.8 |

CC(=O)C=CF

| bond | radicals formed | enthalpy of homolysis (kcal/mol) |
| --- | --- | --- |
| C-C | methyl radical, [CH3] + O=[C]C=CF | 84.1 |
| C-C | acetyl radical, C[C]=O + [CH]=CF | 98.9 |
| C-F | [CH]=CC(C)=O + fluorine atom, [F] | 123.2 |
| C-H | [CH2]C(=O)C=CF + hydrogen atom, [H] | 96.0 |
| C-H | CC(=O)[C]=CF + hydrogen atom, [H] | 113.8 |
| C-H | CC(=O)C=[C]F + hydrogen atom, [H] | 112.3 |

CSc1ccc(C(C)C)nc1

| bond | radicals formed | enthalpy of homolysis (kcal/mol) |
| --- | --- | --- |
| C-S | methyl radical, [CH3] + CC(C)c1ccc([S])cn1 | 66.0 |
| C-S | C[S] + CC(C)c1cc[c]cn1 | 86.0 |
| C-C | CSc1cc[c]nc1 + isopropyl radical, C[CH]C | 97.8 |
| C-C | C[CH]c1ccc(SC)cn1 + methyl radical, [CH3] | 75.8 |
| C-H | [CH2]Sc1ccc(C(C)C)nc1 + hydrogen atom, [H] | 93.6 |
| C-H | CSc1[c]cc(C(C)C)nc1 + hydrogen atom, [H] | 110.9 |
| C-H | CSc1c[c]c(C(C)C)nc1 + hydrogen atom, [H] | 112.4 |
| C-H | CSc1ccc([C](C)C)nc1 + hydrogen atom, [H] | 85.9 |
| C-H | [CH2]C(C)c1ccc(SC)cn1 + hydrogen atom, [H] | 102.1 |
| C-H | CSc1[c]nc(C(C)C)cc1 + hydrogen atom, [H] | 105.2 |